## Bond dissociation enthalpies, computed (gas phase, 298.15 K, ±2 kJ/mol)

### NC(=O)c1cnc(Br)nc1

bond: radicals formed | bond dissociation enthalpy (kJ/mol)
C-N: amino radical, [NH2] + O=[C]c1cnc(Br)nc1 | 416
C-C: N[C]=O + Brc1nc[c]cn1 | 424
C-Br: NC(=O)c1cn[c]nc1 + bromine atom, [Br] | 326
N-H: [NH]C(=O)c1cnc(Br)nc1 + hydrogen atom, [H] | 465
C-H: NC(=O)c1[c]nc(Br)nc1 + hydrogen atom, [H] | 439

### NC(=O)c1cnc(C(N)=O)nc1

C-N: amino radical, [NH2] + NC(=O)c1ncc([C]=O)cn1 | 418
C-C: N[C]=O + NC(=O)c1nc[c]cn1 | 423
C-C: NC(=O)c1cn[c]nc1 + N[C]=O | 404
C-N: NC(=O)c1cnc([C]=O)nc1 + amino radical, [NH2] | 427
N-H: [NH]C(=O)c1cnc(C(N)=O)nc1 + hydrogen atom, [H] | 467
C-H: NC(=O)c1[c]nc(C(N)=O)nc1 + hydrogen atom, [H] | 435
N-H: [NH]C(=O)c1ncc(C(N)=O)cn1 + hydrogen atom, [H] | 485